Conformers, calculated (isolated molecules, atoms numbered as in the SMILES, hydrogens last, ±0.4 kJ/mol)

O=C(N[C@@H]1SCS[C@@H]2SCN[C@H]21)[C@@H]1CN[C@@H](C(=O)O)C1:

conformer: shape | energy above the lowest (kJ/mol)
- 1: O1-C2-N3-C4 5°; C2-N3-C4-S5 -140°; O1-C2-C13-C14 -134°; N15-C16-C17-O18 0°; C16-C17-O19-H35 179°; hydrogen bond N3-H···N15 2.07 Å | 0.00
- 2: O1-C2-N3-C4 -5°; C2-N3-C4-S5 70°; O1-C2-C13-C14 -139°; N15-C16-C17-O18 152°; C16-C17-O19-H35 -177°; hydrogen bond N3-H···N15 2.09 Å | 7.15
- 3: O1-C2-N3-C4 2°; C2-N3-C4-S5 66°; O1-C2-C13-C14 47°; N15-C16-C17-O18 173°; C16-C17-O19-H35 1°; hydrogen bond O19-H···N15 1.86 Å | 8.06
- 4: O1-C2-N3-C4 14°; C2-N3-C4-S5 90°; O1-C2-C13-C14 41°; N15-C16-C17-O18 170°; C16-C17-O19-H35 2°; N3 on C4 equatorial; S9 on C8 equatorial; N11 on C12 equatorial; hydrogen bond O19-H···N15 1.87 Å | 11.44
- 5: O1-C2-N3-C4 -13°; C2-N3-C4-S5 -97°; O1-C2-C13-C14 72°; N15-C16-C17-O18 17°; C16-C17-O19-H35 -178°; N3 on C4 equatorial; S9 on C8 equatorial; N11 on C12 equatorial; hydrogen bond N15-H···O18 2.19 Å | 11.54

O=C(N[C@@H]1SCS[C@@H]2SCN[C@H]21)[C@H]1CN[C@@H](C(=O)O)C1:

- 1: O1-C2-N3-C4 16°; C2-N3-C4-S5 -152°; O1-C2-C13-C14 146°; N15-C16-C17-O18 117°; C16-C17-O19-H35 178°; N3 on C4 equatorial; S9 on C8 equatorial; N11 on C12 equatorial; hydrogen bond N3-H···N15 2.07 Å | 0.00
- 2: O1-C2-N3-C4 13°; C2-N3-C4-S5 -150°; O1-C2-C13-C14 150°; N15-C16-C17-O18 22°; C16-C17-O19-H35 -178°; N3 on C4 equatorial; S9 on C8 equatorial; N11 on C12 equatorial; hydrogen bond N3-H···O18 2.03 Å | 3.55
- 3: O1-C2-N3-C4 8°; C2-N3-C4-S5 -147°; O1-C2-C13-C14 2°; N15-C16-C17-O18 -3°; C16-C17-O19-H35 179°; N3 on C4 equatorial; S9 on C8 equatorial; N11 on C12 equatorial | 13.77
- 4: O1-C2-N3-C4 15°; C2-N3-C4-S5 -149°; O1-C2-C13-C14 -95°; N15-C16-C17-O18 -19°; C16-C17-O19-H35 177°; N3 on C4 equatorial; S9 on C8 equatorial; N11 on C12 equatorial | 19.80
- 5: O1-C2-N3-C4 12°; C2-N3-C4-S5 88°; O1-C2-C13-C14 112°; N15-C16-C17-O18 84°; C16-C17-O19-H35 176°; N3 on C4 equatorial; S9 on C8 equatorial; N11 on C12 equatorial; hydrogen bond N3-H···O18 1.96 Å | 23.06

O=C(N[C@@H]1SCS[C@@H]2SCN[C@H]21)[C@H]1CN[C@H](C(=O)O)C1:

- 1: O1-C2-N3-C4 10°; C2-N3-C4-S5 -148°; O1-C2-C13-C14 147°; N15-C16-C17-O18 -151°; C16-C17-O19-H35 177°; N3 on C4 equatorial; S9 on C8 equatorial; N11 on C12 equatorial; hydrogen bond N3-H···N15 2.10 Å | 0.00
- 2: O1-C2-N3-C4 7°; C2-N3-C4-S5 -147°; O1-C2-C13-C14 -60°; N15-C16-C17-O18 -175°; C16-C17-O19-H35 -1°; N3 on C4 equatorial; S9 on C8 equatorial; N11 on C12 equatorial; hydrogen bond O19-H···N15 1.86 Å | 1.80
- 3: O1-C2-N3-C4 11°; C2-N3-C4-S5 -149°; O1-C2-C13-C14 -75°; N15-C16-C17-O18 -83°; C16-C17-O19-H35 -176°; N3 on C4 equatorial; S9 on C8 equatorial; N11 on C12 equatorial | 5.91
- 4: O1-C2-N3-C4 15°; C2-N3-C4-S5 -154°; O1-C2-C13-C14 -100°; N15-C16-C17-O18 -40°; C16-C17-O19-H35 177°; N3 on C4 equatorial; S9 on C8 equatorial; N11 on C12 equatorial | 9.23
- 5: O1-C2-N3-C4 2°; C2-N3-C4-S5 76°; O1-C2-C13-C14 145°; N15-C16-C17-O18 -2°; C16-C17-O19-H35 -180°; N3 on C4 equatorial; S9 on C8 equatorial; N11 on C12 equatorial; hydrogen bond N3-H···N15 2.01 Å | 13.36